# Deprotonation enthalpy by substituent (computed, gas phase, 298.15 K, from a machine-learned potential, ±0.5 kcal/mol)

substituent: molecule; product; deprotonation enthalpy (kcal/mol)
nitro: CC(=O)c1cc([N+](=O)[O-])[nH]n1; CC(=O)c1cc([N+](=O)[O-])[n-]n1; 322.0
cyano: CC(=O)c1cc(C#N)[nH]n1; CC(=O)c1cc(C#N)[n-]n1; 323.0
methylsulfonyl: CC(=O)c1cc(S(C)(=O)=O)[nH]n1; CC(=O)c1cc(S(C)(=O)=O)[n-]n1; 324.3
trifluoromethyl: CC(=O)c1cc(C(F)(F)F)[nH]n1; CC(=O)c1cc(C(F)(F)F)[n-]n1; 327.9
formyl: CC(=O)c1cc(C=O)[nH]n1; CC(=O)c1cc(C=O)[n-]n1; 329.4
carbamoyl: CC(=O)c1cc(C(N)=O)[nH]n1; CC(=O)c1cc(C(N)=O)[n-]n1; 330.5
bromo: CC(=O)c1cc(Br)[nH]n1; CC(=O)c1cc(Br)[n-]n1; 331.1
chloro: CC(=O)c1cc(Cl)[nH]n1; CC(=O)c1cc(Cl)[n-]n1; 331.6
acetoxy: CC(=O)Oc1cc(C(C)=O)n[nH]1; CC(=O)Oc1cc(C(C)=O)n[n-]1; 332.3
carboxy: CC(=O)c1cc(C(=O)O)[nH]n1; CC(=O)c1cc(C(=O)O)[n-]n1; 332.6
ethynyl: C#Cc1cc(C(C)=O)n[nH]1; C#Cc1cc(C(C)=O)n[n-]1; 334.5
methoxycarbonyl: COC(=O)c1cc(C(C)=O)n[nH]1; COC(=O)c1cc(C(C)=O)n[n-]1; 334.6
hydroxymethyl: CC(=O)c1cc(CO)[nH]n1; CC(=O)c1cc(CO)[n-]n1; 335.1
phenyl: CC(=O)c1cc(-c2ccccc2)[nH]n1; CC(=O)c1cc(-c2ccccc2)[n-]n1; 335.2
methylthio: CSc1cc(C(C)=O)n[nH]1; CSc1cc(C(C)=O)n[n-]1; 336.1
vinyl: C=Cc1cc(C(C)=O)n[nH]1; C=Cc1cc(C(C)=O)n[n-]1; 337.4
benzyl: CC(=O)c1cc(Cc2ccccc2)[nH]n1; CC(=O)c1cc(Cc2ccccc2)[n-]n1; 339.1
aminomethyl: CC(=O)c1cc(CN)[nH]n1; CC(=O)c1cc(CN)[n-]n1; 340.0
cyclopropyl: CC(=O)c1cc(C2CC2)[nH]n1; CC(=O)c1cc(C2CC2)[n-]n1; 340.2
tert-butyl: CC(=O)c1cc(C(C)(C)C)[nH]n1; CC(=O)c1cc(C(C)(C)C)[n-]n1; 340.2
ethyl: CCc1cc(C(C)=O)n[nH]1; CCc1cc(C(C)=O)n[n-]1; 341.4